## Effects of one substituent, calculated (isolated molecules, 298.15 K, machine-learned potential, ±1.9 kJ/mol)

### Bond dissociation enthalpy

{"substituent": "methyl", "molecule": "C#Cc1cccnc1C", "product": "C#Cc1cc[c]nc1C + [H]", "bond_dissociation_enthalpy_kj_per_mol": 449.5}
{"substituent": "aminomethyl", "molecule": "C#Cc1cccnc1CN", "product": "C#Cc1cc[c]nc1CN + [H]", "bond_dissociation_enthalpy_kj_per_mol": 450.0}
{"substituent": "formyl", "molecule": "C#Cc1cccnc1C=O", "product": "C#Cc1cc[c]nc1C=O + [H]", "bond_dissociation_enthalpy_kj_per_mol": 453.0}
{"substituent": "chloro", "molecule": "C#Cc1cccnc1Cl", "product": "C#Cc1cc[c]nc1Cl + [H]", "bond_dissociation_enthalpy_kj_per_mol": 454.3}
{"substituent": "methylsulfonyl", "molecule": "C#Cc1cccnc1S(C)(=O)=O", "product": "C#Cc1cc[c]nc1S(C)(=O)=O + [H]", "bond_dissociation_enthalpy_kj_per_mol": 456.4}

### Deprotonation enthalpy

{"substituent": "methylsulfonyl", "molecule": "CS(=O)(=O)CC(=O)C[N+](=O)[O-]", "product": "CS(=O)(=O)CC(=O)[CH-][N+](=O)[O-]", "deprotonation_enthalpy_kj_per_mol": 1341.1}
{"substituent": "acetoxy", "molecule": "CC(=O)OCC(=O)C[N+](=O)[O-]", "product": "CC(=O)OCC(=O)[CH-][N+](=O)[O-]", "deprotonation_enthalpy_kj_per_mol": 1369.5}
{"substituent": "phenyl", "molecule": "O=C(Cc1ccccc1)C[N+](=O)[O-]", "product": "O=C([CH-][N+](=O)[O-])Cc1ccccc1", "deprotonation_enthalpy_kj_per_mol": 1375.0}
{"substituent": "isopropyl", "molecule": "CC(C)CC(=O)C[N+](=O)[O-]", "product": "CC(C)CC(=O)[CH-][N+](=O)[O-]", "deprotonation_enthalpy_kj_per_mol": 1383.8}
{"substituent": "methyl", "molecule": "CCC(=O)C[N+](=O)[O-]", "product": "CCC(=O)[CH-][N+](=O)[O-]", "deprotonation_enthalpy_kj_per_mol": 1389.2}

{"substituent": "acetyl", "molecule": "CC(=O)C(=O)CCN", "product": "CC(=O)C(=O)[CH-]CN", "deprotonation_enthalpy_kj_per_mol": 1463.4}
{"substituent": "chloromethyl", "molecule": "NCCC(=O)CCl", "product": "NC[CH-]C(=O)CCl", "deprotonation_enthalpy_kj_per_mol": 1480.7}
{"substituent": "hydroxymethyl", "molecule": "NCCC(=O)CO", "product": "NC[CH-]C(=O)CO", "deprotonation_enthalpy_kj_per_mol": 1482.2}
{"substituent": "fluoromethyl", "molecule": "NCCC(=O)CF", "product": "NC[CH-]C(=O)CF", "deprotonation_enthalpy_kj_per_mol": 1485.8}
{"substituent": "H", "molecule": "NCCC=O", "product": "NC[CH-]C=O", "deprotonation_enthalpy_kj_per_mol": 1509.9}